Computed isomers of C12H10ClN3O5S (gas phase, 298.15 K, ±0.9 kcal/mol)

{"isomer": "CC(=O)Nc1ccc(S(=O)(=O)c2nc(Cl)c(C(N)=O)o2)cc1", "enthalpy_above_the_lowest_of_these_kcal_per_mol": 0.0}
{"isomer": "COC(=O)c1c(Cl)ccc2nc([C@@H](O)[N+](=O)[O-])nc(SC)c12", "enthalpy_above_the_lowest_of_these_kcal_per_mol": 47.2}